Calculated tautomers (isolated molecules, 298.15 K, ±0.02 eV)

tautomer A,tautomer B,ΔH (A to B) (eV),ΔG (A to B) (eV)
OC(=Cc1ccc(F)cc1)C1CC1,OC(Cc1ccc(F)cc1)=C1CC1,0.511,0.496
OC(=Cc1ccc(F)cc1)C1CC1,O=C(Cc1ccc(F)cc1)C1CC1,-0.456,-0.462